Geometry of COCC(=O)/C=C(/O)S(C)(=O)=O, C6H10O5S (calculated, isolated molecules, Å, at the energy minimum)

22
COCC(=O)/C=C(/O)S(C)(=O)=O C6H10O5S
H 2.161 2.902 -0.963
H 0.825 2.767 2.131
C 2.623 1.929 -0.824
H -1.174 -1.932 -1.757
O 0.901 -0.525 -1.271
C 0.422 1.397 0.926
S 2.232 1.361 0.793
O 2.714 0.034 0.987
C -3.162 -2.516 -0.139
H -4.094 -2.218 0.330
O 0.020 2.354 1.768
H -1.485 0.627 0.665
H 3.708 2.017 -0.835
C -0.450 0.545 0.364
H -2.736 -3.364 0.405
H -0.572 -2.545 -0.208
O 2.610 2.407 1.717
C -0.104 -0.519 -0.584
C -1.060 -1.690 -0.695
H 2.271 1.194 -1.539
O -2.295 -1.403 -0.094
H -3.356 -2.821 -1.171

Rotational constants (GHz): 1.739, 0.436, 0.386